## Electron affinities of radicals, calculated (gas phase, 298.15 K, ±0.7 kcal/mol)

radical: anion | electron affinity (kcal/mol)
O=C([N]c1cnc2ccccc2c1)Nc1ccccn1: O=C([N-]c1cnc2ccccc2c1)Nc1ccccn1 | 73.8
O=C([N]c1ccccn1)Nc1cnc2ccccc2c1: O=C([N-]c1ccccn1)Nc1cnc2ccccc2c1 | 77.4